Bond lengths and angles (calculated, gas phase, atoms numbered as in the SMILES, hydrogens last)

**CC(=O)N[C@H]1COC(=O)[C@H]1NC(C)=O**

| bond | length (Å) |
| --- | --- |
| C1-C2 | 1.506 |
| C2=O3 | 1.218 |
| C2-N4 | 1.365 |
| N4-C5 | 1.444 |
| C5-C6 | 1.529 |
| C6-O7 | 1.448 |
| O7-C8 | 1.338 |
| C8=O9 | 1.198 |
| C8-C10 | 1.520 |
| C10-N11 | 1.436 |
| N11-C12 | 1.371 |
| C12-C13 | 1.506 |
| C12=O14 | 1.215 |
| C10-C5 | 1.526 |

| angle | value (degrees) |
| --- | --- |
| C1-C2-O3 | 122.7 |
| C1-C2-N4 | 115.8 |
| O3-C2-N4 | 121.4 |
| C2-N4-C5 | 119.5 |
| N4-C5-C6 | 111.7 |
| N4-C5-C10 | 109.7 |
| C6-C5-C10 | 99.9 |
| C5-C6-O7 | 105.8 |
| C6-O7-C8 | 109.9 |
| O7-C8-O9 | 124.5 |
| O7-C8-C10 | 109.3 |
| O9-C8-C10 | 126.1 |
| C8-C10-N11 | 109.2 |
| C8-C10-C5 | 102.3 |

**CC(=O)N[C@H]1COC(=O)[C@@H]1c1ccc(C#N)cc1**

| bond | length (Å) |
| --- | --- |
| C1-C2 | 1.505 |
| C2=O3 | 1.220 |
| C2-N4 | 1.362 |
| N4-C5 | 1.447 |
| C5-C6 | 1.521 |
| C6-O7 | 1.436 |
| O7-C8 | 1.362 |
| C8=O9 | 1.193 |
| C8-C10 | 1.520 |
| C10-C11 | 1.511 |
| C11:C12 | 1.392 |
| C12:C13 | 1.390 |
| C13:C14 | 1.393 |
| C14-C15 | 1.435 |
| C15#N16 | 1.158 |
| C14:C17 | 1.398 |
| C17:C18 | 1.385 |
| C10-C5 | 1.538 |
| C18:C11 | 1.398 |

| angle | value (degrees) |
| --- | --- |
| C1-C2-O3 | 122.8 |
| C1-C2-N4 | 116.3 |
| O3-C2-N4 | 120.9 |
| C2-N4-C5 | 119.4 |
| N4-C5-C6 | 110.8 |
| N4-C5-C10 | 111.8 |
| C6-C5-C10 | 101.2 |
| C5-C6-O7 | 105.6 |
| C6-O7-C8 | 110.0 |
| O7-C8-O9 | 122.1 |
| O7-C8-C10 | 109.5 |
| O9-C8-C10 | 128.3 |
| C8-C10-C11 | 112.8 |
| C8-C10-C5 | 102.3 |

**CC(=O)N[C@H]1COC(=O)[C@H]1c1ccccc1**

| bond | length (Å) |
| --- | --- |
| C1-C2 | 1.506 |
| C2=O3 | 1.219 |
| C2-N4 | 1.362 |
| N4-C5 | 1.446 |
| C5-C6 | 1.525 |
| C6-O7 | 1.438 |
| O7-C8 | 1.350 |
| C8=O9 | 1.196 |
| C8-C10 | 1.526 |
| C10-C11 | 1.503 |
| C11:C12 | 1.396 |
| C12:C13 | 1.388 |
| C13:C14 | 1.391 |
| C14:C15 | 1.389 |
| C15:C16 | 1.392 |
| C10-C5 | 1.533 |
| C16:C11 | 1.395 |

| angle | value (degrees) |
| --- | --- |
| C1-C2-O3 | 122.7 |
| C1-C2-N4 | 115.8 |
| O3-C2-N4 | 121.5 |
| C2-N4-C5 | 119.6 |
| N4-C5-C6 | 111.4 |
| N4-C5-C10 | 110.5 |
| C6-C5-C10 | 100.9 |
| C5-C6-O7 | 105.7 |
| C6-O7-C8 | 110.6 |
| O7-C8-O9 | 122.7 |
| O7-C8-C10 | 109.1 |
| O9-C8-C10 | 128.1 |
| C8-C10-C11 | 116.4 |
| C8-C10-C5 | 102.4 |

**CC(=O)N[C@H]1COC(=O)[C@@H]1c1ccccc1**

| bond | length (Å) |
| --- | --- |
| C1-C2 | 1.506 |
| C2=O3 | 1.219 |
| C2-N4 | 1.362 |
| N4-C5 | 1.447 |
| C5-C6 | 1.520 |
| C6-O7 | 1.437 |
| O7-C8 | 1.364 |
| C8=O9 | 1.194 |
| C8-C10 | 1.519 |
| C10-C11 | 1.513 |
| C11:C12 | 1.397 |
| C12:C13 | 1.388 |
| C13:C14 | 1.393 |
| C14:C15 | 1.388 |
| C15:C16 | 1.393 |
| C10-C5 | 1.537 |
| C16:C11 | 1.392 |

| angle | value (degrees) |
| --- | --- |
| C1-C2-O3 | 123.0 |
| C1-C2-N4 | 115.8 |
| O3-C2-N4 | 121.2 |
| C2-N4-C5 | 119.7 |
| N4-C5-C6 | 110.6 |
| N4-C5-C10 | 112.0 |
| C6-C5-C10 | 100.9 |
| C5-C6-O7 | 105.2 |
| C6-O7-C8 | 109.8 |
| O7-C8-O9 | 121.9 |
| O7-C8-C10 | 109.4 |
| O9-C8-C10 | 128.7 |
| C8-C10-C11 | 112.6 |
| C8-C10-C5 | 101.9 |

**CC(=O)N[C@H]1COC(=O)[C@H]1c1ccco1**

| bond | length (Å) |
| --- | --- |
| C1-C2 | 1.506 |
| C2=O3 | 1.219 |
| C2-N4 | 1.362 |
| N4-C5 | 1.446 |
| C5-C6 | 1.525 |
| C6-O7 | 1.440 |
| O7-C8 | 1.348 |
| C8=O9 | 1.195 |
| C8-C10 | 1.526 |
| C10-C11 | 1.481 |
| C11:C12 | 1.357 |
| C12:C13 | 1.434 |
| C13:C14 | 1.353 |
| C14:O15 | 1.361 |
| C10-C5 | 1.531 |
| O15:C11 | 1.364 |

| angle | value (degrees) |
| --- | --- |
| C1-C2-O3 | 122.9 |
| C1-C2-N4 | 115.7 |
| O3-C2-N4 | 121.4 |
| C2-N4-C5 | 119.9 |
| N4-C5-C6 | 111.4 |
| N4-C5-C10 | 109.8 |
| C6-C5-C10 | 100.4 |
| C5-C6-O7 | 105.4 |
| C6-O7-C8 | 110.6 |
| O7-C8-O9 | 123.1 |
| O7-C8-C10 | 108.8 |
| O9-C8-C10 | 128.1 |
| C8-C10-C11 | 114.2 |
| C8-C10-C5 | 102.2 |

**CC(=O)N[C@H]1COC(=O)[C@@H]1c1ccco1**

| bond | length (Å) |
| --- | --- |
| C1-C2 | 1.507 |
| C2=O3 | 1.218 |
| C2-N4 | 1.366 |
| N4-C5 | 1.445 |
| C5-C6 | 1.527 |
| C6-O7 | 1.442 |
| O7-C8 | 1.349 |
| C8=O9 | 1.194 |
| C8-C10 | 1.521 |
| C10-C11 | 1.480 |
| C11:C12 | 1.354 |
| C12:C13 | 1.435 |
| C13:C14 | 1.352 |
| C14:O15 | 1.365 |
| C10-C5 | 1.526 |
| O15:C11 | 1.370 |

| angle | value (degrees) |
| --- | --- |
| C1-C2-O3 | 122.7 |
| C1-C2-N4 | 115.8 |
| O3-C2-N4 | 121.5 |
| C2-N4-C5 | 119.8 |
| N4-C5-C6 | 114.2 |
| N4-C5-C10 | 111.7 |
| C6-C5-C10 | 100.9 |
| C5-C6-O7 | 104.5 |
| C6-O7-C8 | 110.9 |
| O7-C8-O9 | 123.1 |
| O7-C8-C10 | 108.7 |
| O9-C8-C10 | 128.2 |
| C8-C10-C11 | 114.7 |
| C8-C10-C5 | 102.1 |